**Computed isomers (isolated molecules, 298.15 K)**

C7H13NS (±0.19 kcal/mol)

isomer	ΔH relative to the lowest isomer listed (kcal/mol)
C1CS[C@H]2CCN[C@H]2C1	0.9
C1CS[C@H]2CCN[C@@H]2C1	0.0

C11H14O3 (±0.6 kcal/mol)

isomer	ΔH relative to the lowest isomer listed (kcal/mol)
COCC(=O)OCCc1ccccc1	27.1
COCC(=O)OCc1ccc(C)cc1	25.9
COC(=O)C[C@H](O)Cc1ccccc1	10.3
CC(=O)OC[C@H](O)Cc1ccccc1	9.2
O=C(O)C[C@H](O)CCc1ccccc1	0.0

C5H6FN5O (±0.5 kcal/mol)

isomer	ΔH relative to the lowest isomer listed (kcal/mol)
COCNc1nn(C#N)nc1F	83.7
CC(=O)N[C@]1(F)Nc2n[nH]nc21	81.7
CC(=O)NNc1nncc(F)n1	48.7
NCc1nc(N)nc(C(=O)F)n1	0.0

C6H8BNO3 (±0.2 kcal/mol)

isomer	ΔH relative to the lowest isomer listed (kcal/mol)
CC#C[C@H]1NC(=O)[C@H]1B(O)O	0.3
CC#C[C@H]1NC(=O)[C@@H]1B(O)O	0.0

C9H16O3 (±0.5 kcal/mol)

isomer	ΔH relative to the lowest isomer listed (kcal/mol)
CO[C@H]1CO[C@@H]2OCCCC[C@@H]21	38.3
O[C@H]([C@@H]1CCOC1)[C@@H]1CCCO1	32.1
OC[C@]12CCOC[C@H]1CCOC2	30.8
CC[C@]1(C(=O)O)CCC[C@@H]1OC	7.2
CCOC[C@H]1CCC[C@@H]1C(=O)O	5.0
CCO[C@H]1CCCC[C@@H]1C(=O)O	0.0

C13H12S (±0.2 kcal/mol)

isomer	ΔH relative to the lowest isomer listed (kcal/mol)
C#CC[C@@H]1C=C[C@@H](c2cccs2)C=C1	0.2
C#CC[C@@H]1C=C[C@H](c2cccs2)C=C1	0.0

C10H16O2S (±0.2 kcal/mol)

isomer	ΔH relative to the lowest isomer listed (kcal/mol)
C=C[C@@H](C[C@@H](C=C)C(=O)OC)SC	0.5
C=C[C@H](C[C@@H](C=C)C(=O)OC)SC	0.0

C14H22F2N6O (±0.3 kcal/mol)

isomer	ΔH relative to the lowest isomer listed (kcal/mol)
CC(C)n1nnc2c1[C@H](CN(C(N)=O)C1CCC1)[C@H](C(F)F)N2	0.6
CC(C)n1nnc2c1[C@H](CN(C(N)=O)C1CCC1)[C@@H](C(F)F)N2	0.0